**Dissociation curves, calculated (isolated molecules, molecules kept rigid in the shapes that they have in contact, zero with the same shapes far apart, ±0.1 kcal/mol)**

[SH-] and N, S···H

distance (Å): energy (kcal/mol)
2.09: -5.9
2.29: -8.0
2.49: -8.5
2.69: -8.2
2.89: -7.6
3.19: -6.5
3.49: -5.4
3.99: -4.0
4.49: -3.0
5.49: -1.8
6.49: -1.2
8.49: -0.7

CCC[C@@H]([SiH3])Cl and CC(N)=O, Si···O

2.68: -5.4
2.88: -7.6
3.08: -8.2
3.28: -7.8
3.48: -7.1
3.78: -5.7
4.08: -4.5
4.58: -2.9
5.08: -1.9
6.08: -0.9
7.08: -0.5
9.08: -0.2

C=O and FF, O···F

2.22: 0.1
2.42: -1.2
2.62: -1.5
2.82: -1.4
3.02: -1.1
3.32: -0.8
3.62: -0.5
4.12: -0.3
4.62: -0.2
5.62: 0.0
6.62: 0.0
8.62: 0.0

C/N=C(/C)CCl and ClC(Cl)Cl, N···Cl

3.20: -4.1
3.40: -6.1
3.60: -6.6
3.80: -6.3
4.00: -5.6
4.30: -4.4
4.60: -3.4
5.10: -2.1
5.60: -1.3
6.60: -0.6
7.60: -0.3
9.60: -0.1

C/N=C/S and C=O, N···C

2.43: -1.7
2.63: -3.5
2.83: -3.9
3.03: -3.7
3.23: -3.2
3.53: -2.5
3.83: -1.8
4.33: -1.1
4.83: -0.7
5.83: -0.3
6.83: -0.2
8.83: -0.1

CC(=C=O)CN and CN(C)C, H···N

1.75: -3.2
1.95: -5.9
2.15: -6.5
2.35: -6.2
2.55: -5.5
2.85: -4.3
3.15: -3.2
3.65: -1.9
4.15: -1.2
5.15: -0.4
6.15: -0.2
8.15: 0.0